Bond strengths (computed, gas phase, 298.15 K, from a machine-learned potential, ±1.8 kJ/mol)

**COC(=N)C[SiH3]**

| bond | radicals formed | bond dissociation enthalpy (kJ/mol) |
| --- | --- | --- |
| C-H | [CH2]OC(=N)C[SiH3] + [H] (hydrogen atom) | 415.0 |
| N-H | COC(=[N])C[SiH3] + [H] (hydrogen atom) | 411.8 |
| C-O | C[O] (methoxy radical) + N=[C]C[SiH3] | 408.1 |
| C-H | COC(=N)[CH][SiH3] + [H] (hydrogen atom) | 394.8 |
| C-C | CO[C]=N + [CH2][SiH3] | 388.3 |
| Si-H | COC(=N)C[SiH2] + [H] (hydrogen atom) | 387.3 |
| C-Si | [CH2]C(=N)OC + [SiH3] | 339.2 |
| C-O | [CH3] (methyl radical) + N=C([O])C[SiH3] | 324.3 |

**COC(=O)COC(C)=N**

| bond | radicals formed | bond dissociation enthalpy (kJ/mol) |
| --- | --- | --- |
| C-O | COC(=O)C[O] + C[C]=N | 419.0 |
| C-O | C[O] (methoxy radical) + CC(=N)OC[C]=O | 418.3 |
| C-H | [CH2]OC(=O)COC(C)=N + [H] (hydrogen atom) | 417.1 |
| N-H | COC(=O)COC(C)=[N] + [H] (hydrogen atom) | 416.0 |
| C-C | COC(=O)CO[C]=N + [CH3] (methyl radical) | 406.5 |
| C-H | [CH2]C(=N)OCC(=O)OC + [H] (hydrogen atom) | 403.7 |
| C-H | COC(=O)[CH]OC(C)=N + [H] (hydrogen atom) | 386.2 |
| C-C | CO[C]=O + [CH2]OC(C)=N | 380.8 |
| C-O | [CH3] (methyl radical) + CC(=N)OCC([O])=O | 371.5 |
| C-O | [CH2]C(=O)OC + CC(=N)[O] | 310.5 |

**COCC(=N)OC**

| bond | radicals formed | bond dissociation enthalpy (kJ/mol) |
| --- | --- | --- |
| N-H | COCC(=[N])OC + [H] (hydrogen atom) | 422.3 |
| C-O | COC[C]=N + C[O] (methoxy radical) | 417.9 |
| C-H | [CH2]OC(=N)COC + [H] (hydrogen atom) | 415.1 |
| C-H | [CH2]OCC(=N)OC + [H] (hydrogen atom) | 405.8 |
| C-C | [CH2]OC + CO[C]=N | 380.9 |
| C-H | CO[CH]C(=N)OC + [H] (hydrogen atom) | 369.6 |
| C-O | [CH3] (methyl radical) + COC(=N)C[O] | 350.8 |
| C-O | COCC(=N)[O] + [CH3] (methyl radical) | 339.2 |
| C-O | C[O] (methoxy radical) + [CH2]C(=N)OC | 332.2 |